# Enthalpies of isomers (computed, isolated molecules, 298.15 K)

## C17H28N3OPS (±0.3 kcal/mol)

isomer: relative enthalpy (kcal/mol)
CN(C)[C@]1(CSc2cccnc2)C[C@H](P(C)C)CC[C@H]1C(N)=O: 0.0
CN(C)[C@]1(CSc2cccnc2)C[C@@H](P(C)C)CC[C@H]1C(N)=O: 1.5
CN(C)[C@]1(CSc2cccnc2)C[C@H](P(C)C)CC[C@@H]1C(N)=O: 1.6
CN(C)[C@]1(CSc2cccnc2)C[C@@H](P(C)C)CC[C@@H]1C(N)=O: 1.8

## C13H13NO4 (±0.8 kcal/mol)

O=C(O)[C@H]1CCC=C[C@@H]1c1ccc([N+](=O)[O-])cc1: 0.0
O=C(O)CC1=CCC[C@H]1c1ccc([N+](=O)[O-])cc1: 1.6
COC(=O)[C@H]1CCC=C1c1ccc([N+](=O)[O-])cc1: 11.4
C=C(C)[C@H]1COC(=O)[C@@H]1c1ccc([N+](=O)[O-])cc1: 14.2
O=C(O)C[C@H]1C[C@@H]1/C=C/c1ccc([N+](=O)[O-])cc1: 23.3
O=C(O)C/C=C(/c1ccc([N+](=O)[O-])cc1)C1CC1: 25.8
COC(=O)/C=C(/c1ccc([N+](=O)[O-])cc1)C1CC1: 35.7
COC(=O)/C(=C/c1ccc([N+](=O)[O-])cc1)C1CC1: 35.9

## C14H23N3O2Si (±0.3 kcal/mol)

C[C@H]1C[C@@H](C(=O)Nc2cccc([Si](C)(C)C)n2)NCO1: 0.0
C[C@H]1C[C@H](C(=O)Nc2cccc([Si](C)(C)C)n2)NCO1: 5.8